# Heart of single atoms of O and Si, Si10O10, calculated

Start (Å):
O (-0.07, 1.89, 0.04); Si (0.91, 3.45, -0.01); O (2.29, 4.29, 0.06); Si (4.16, 4.30, -0.04); O (5.67, 3.17, 0.03); Si (5.96, 1.37, -0.02); O (5.37, -0.25, -0.03); Si (4.30, -1.71, 0.00); O (2.88, -2.94, -0.01); Si (1.51, -4.15, 0.01); O (0.42, -5.60, 0.03); Si (-1.52, -4.14, 0.03); O (-3.01, -2.96, 0.05); Si (-4.26, -1.78, 0.03); O (-5.43, -0.30, -0.03); Si (-6.01, 1.36, 0.03); O (-5.58, 3.15, 0.05); Si (-4.15, 4.29, 0.00); O (-2.39, 4.41, -0.07); Si (-0.67, 3.45, 0.00)

Relaxed: Si10O10
Energy released: 30.3 eV, ±2%